# Enthalpies of isomers (computed, gas phase, 298.15 K, ±0.5 kcal/mol)

## C13H17NO

isomer: ΔH relative to the lowest isomer listed (kcal/mol)
- CN(/C=C/Oc1ccccc1)CC1CC1: 68.2
- CC(C)(C)C[C@H](O)c1ccc(C#N)cc1: 15.9
- C[C@H]1CCC[C@@H]1C(=O)Nc1ccccc1: 0.0
- Nc1ccc([C@H]2C=CCC[C@@H]2CO)cc1: 21.3
- CC(=O)/C=C/N(C)CCc1ccccc1: 27.4
- C=C(C)CN(C)C(=O)Cc1ccccc1: 20.5
- CC(C)(C)[C@H]1NC(=O)[C@@H]1c1ccccc1: 13.0
- CCN1CC[C@H](c2ccccc2)CC1=O: 1.9

## C6H9ClO2

- C=C[C@H](OC)O/C=C\Cl: 36.3
- COC(=O)[C@@H]1C[C@H](Cl)C1: 0.0
- C=CO[C@H](O)/C=C/CCl: 24.0